Bond dissociation enthalpies (computed, gas phase, 298.15 K, some bonds left out, from a machine-learned potential, ±0.5 kcal/mol):

CC(=O)C=C(C)O

| bond | radicals formed | bond dissociation enthalpy (kcal/mol) |
| --- | --- | --- |
| C-O | C[C]=CC(C)=O + [OH] | 119.8 |
| C-H | CC(=O)[C]=C(C)O + [H] | 116.2 |
| C-C | C[C]=O + [CH]=C(C)O | 109.4 |
| C-H | [CH2]C(=O)C=C(C)O + [H] | 96.0 |
| O-H | CC(=O)C=C(C)[O] + [H] | 95.5 |
| C-H | [CH2]C(O)=CC(C)=O + [H] | 91.2 |
| C-C | [CH3] + CC(O)=C[C]=O | 88.8 |

CB(C)CC1CCC1

| bond | radicals formed | bond dissociation enthalpy (kcal/mol) |
| --- | --- | --- |
| C-B | [CH3] + C[B]CC1CCC1 | 103.5 |
| C-H | CB(C)CC1[CH]CC1 + [H] | 100.4 |
| C-B | C[B]C + [CH2]C1CCC1 | 100.2 |
| C-H | CB(C)CC1C[CH]C1 + [H] | 100.0 |
| C-H | [CH2]B(C)CC1CCC1 + [H] | 96.2 |
| C-H | CB(C)C[C]1CCC1 + [H] | 93.4 |
| C-H | CB(C)[CH]C1CCC1 + [H] | 90.7 |
| C-C | [CH2]B(C)C + [CH]1CCC1 | 82.9 |

NC(O)(C[SiH3])C1CC1

| bond | radicals formed | bond dissociation enthalpy (kcal/mol) |
| --- | --- | --- |
| C-H | NC(O)(C[SiH3])C1[CH]C1 + [H] | 108.0 |
| C-H | NC(O)(C[SiH3])[C]1CC1 + [H] | 107.3 |
| O-H | NC([O])(C[SiH3])C1CC1 + [H] | 103.9 |
| N-H | [NH]C(O)(C[SiH3])C1CC1 + [H] | 101.6 |
| C-H | NC(O)([CH][SiH3])C1CC1 + [H] | 97.6 |
| C-C | N[C](O)C[SiH3] + [CH]1CC1 | 94.6 |
| C-O | N[C](C[SiH3])C1CC1 + [OH] | 93.0 |
| Si-H | NC(O)(C[SiH2])C1CC1 + [H] | 92.7 |
| C-Si | [CH2]C(N)(O)C1CC1 + [SiH3] | 86.9 |
| C-N | [NH2] + O[C](C[SiH3])C1CC1 | 86.2 |
| C-C | N[C](O)C1CC1 + [CH2][SiH3] | 82.2 |